Relaxed molecules, computed positions (Å). Atoms in the order of the SMILES, hydrogens last

C=C[C@H](C[C@H](C=C)C(=O)O)c1ccc(N)cc1:

Double bonds: C1=C2, C6=C7, C8=O9
Aromatic bonds: C11:C12, C11:C17, C12:C13, C13:C14, C14:C16, C16:C17

C3 [C@H]: H21, C4, C11 anticlockwise seen from C2
C5 [C@H]: H24, C6, C8 anticlockwise seen from C4

| atom | x (Å) | y (Å) | z (Å) |
| --- | --- | --- | --- |
| C1 | -1.185 | -1.621 | 2.847 |
| C2 | 0.055 | -1.286 | 2.493 |
| C3 | 0.487 | -0.763 | 1.146 |
| C4 | 1.276 | 0.539 | 1.346 |
| C5 | 1.854 | 1.101 | 0.031 |
| C6 | 2.856 | 0.173 | -0.583 |
| C7 | 2.648 | -0.479 | -1.725 |
| C8 | 2.485 | 2.433 | 0.353 |
| O9 | 3.644 | 2.622 | 0.613 |
| O10 | 1.569 | 3.426 | 0.366 |
| C11 | -0.648 | -0.614 | 0.165 |
| C12 | -1.568 | 0.433 | 0.254 |
| C13 | -2.617 | 0.549 | -0.647 |
| C14 | -2.782 | -0.385 | -1.671 |
| N15 | -3.874 | -0.305 | -2.539 |
| C16 | -1.869 | -1.435 | -1.767 |
| C17 | -0.821 | -1.539 | -0.861 |
| H18 | -1.393 | -1.991 | 3.841 |
| H19 | -2.013 | -1.539 | 2.157 |
| H20 | 0.855 | -1.389 | 3.221 |
| H21 | 1.185 | -1.494 | 0.725 |
| H22 | 0.631 | 1.292 | 1.801 |
| H23 | 2.098 | 0.357 | 2.042 |
| H24 | 1.029 | 1.274 | -0.661 |
| H25 | 3.783 | 0.043 | -0.038 |
| H26 | 3.390 | -1.151 | -2.130 |
| H27 | 1.727 | -0.356 | -2.281 |
| H28 | 2.044 | 4.225 | 0.624 |
| H29 | -1.470 | 1.172 | 1.038 |
| H30 | -3.318 | 1.370 | -0.555 |
| H31 | -3.729 | -0.758 | -3.426 |
| H32 | -4.235 | 0.627 | -2.663 |
| H33 | -1.981 | -2.171 | -2.553 |
| H34 | -0.119 | -2.359 | -0.957 |

C#CC[C@@H]1C(=O)N[C@@H]1C#CC:

Double bond: C5=O6
Triple bonds: C1#C2, C9#C10

| atom | x (Å) | y (Å) | z (Å) |
| --- | --- | --- | --- |
| C1 | -2.043 | 2.127 | -1.242 |
| C2 | -1.342 | 1.168 | -1.443 |
| C3 | -0.461 | 0.027 | -1.682 |
| C4 | 0.981 | 0.334 | -1.320 |
| C5 | 1.949 | -0.852 | -1.460 |
| O6 | 2.242 | -1.614 | -2.340 |
| N7 | 2.348 | -0.731 | -0.156 |
| C8 | 1.393 | 0.330 | 0.191 |
| C9 | 0.363 | -0.057 | 1.145 |
| C10 | -0.497 | -0.379 | 1.927 |
| C11 | -1.550 | -0.760 | 2.862 |
| H12 | -2.668 | 2.967 | -1.068 |
| H13 | -0.811 | -0.829 | -1.104 |
| H14 | -0.497 | -0.256 | -2.734 |
| H15 | 1.333 | 1.222 | -1.840 |
| H16 | 2.863 | -1.364 | 0.435 |
| H17 | 1.883 | 1.248 | 0.511 |
| H18 | -1.430 | -1.795 | 3.175 |
| H19 | -2.527 | -0.655 | 2.395 |
| H20 | -1.524 | -0.129 | 3.748 |